Calculated conformers of CN[C@H]1C[C@@]1(Br)C#Cc1ccc(NN)cc1Cl (isolated molecules, atoms numbered as in the SMILES, hydrogens last, ±0.1 kcal/mol):

| conformer | shape | ΔE (kcal/mol) |
| --- | --- | --- |
| 1 | C1-N2-C3-C4 -153°; C11-C12-N13-N14 160°; C12-N13-N14-H28 -36° | 0.00 |
| 2 | C1-N2-C3-C4 -153°; C11-C12-N13-N14 -23°; C12-N13-N14-H28 83° | 0.23 |
| 3 | C1-N2-C3-C4 -153°; C11-C12-N13-N14 -23°; C12-N13-N14-H28 -37° | 0.82 |
| 4 | C1-N2-C3-C4 -152°; C11-C12-N13-N14 161°; C12-N13-N14-H28 -94° | 1.90 |
| 5 | C1-N2-C3-C4 93°; C11-C12-N13-N14 160°; C12-N13-N14-H28 -36° | 2.46 |